**Computed reaction enthalpies from bond strengths (isolated molecules, 298.15 K, bond dissociation enthalpies in kcal/mol, from a machine-learned potential, ±0.5 kcal/mol)**

CC(CC1CC1)C(=O)O + ammonia, N -> NC(=O)O + CCCC1CC1: ΔH -3.8 kcal/mol
  broken: C-C in CC(CC1CC1)C(=O)O 91.7, N-H in ammonia, N 107.2
  formed: C-N in NC(=O)O 104.0, C-H in CCCC1CC1 98.7

O=CC1CCC(F)C1 + chlorine, ClCl -> hydrogen chloride, Cl + O=CC1(Cl)CCC(F)C1: ΔH -29.7 kcal/mol
  broken: H-C in O=CC1CCC(F)C1 86.9, Cl-Cl in chlorine, ClCl 57.8
  formed: H-Cl in hydrogen chloride, Cl 103.0, C-Cl in O=CC1(Cl)CCC(F)C1 71.4

COc1ccc(C(C)=C=O)cc1 + chlorine, ClCl -> COc1ccc(C(C)=C=O)cc1Cl + hydrogen chloride, Cl: ΔH -27.6 kcal/mol
  broken: C-H in COc1ccc(C(C)=C=O)cc1 112.6, Cl-Cl in chlorine, ClCl 57.8
  formed: C-Cl in COc1ccc(C(C)=C=O)cc1Cl 95.0, H-Cl in hydrogen chloride, Cl 103.0

CC(CCl)CCc1ccccc1 + chlorine, ClCl -> ClCCc1ccccc1 + CC(Cl)CCl: ΔH -23.2 kcal/mol
  broken: C-C in CC(CCl)CCc1ccccc1 87.7, Cl-Cl in chlorine, ClCl 57.8
  formed: C-Cl in ClCCc1ccccc1 85.5, C-Cl in CC(Cl)CCl 83.2